## Conformers, calculated (gas phase, atoms numbered as in the SMILES, hydrogens last, ±0.4 kJ/mol)

### CCOc1nnc(O[C@@H](Cl)[C@@H](CN)C(N)=O)n1C#N

conformer	shape	ΔE (kJ/mol)
1	C1-C2-O3-C4 -180°; C2-O3-C4-N5 1°; N6-C7-O8-C9 6°; C7-O8-C9-Cl10 79°; O8-C9-C11-C12 -63°; hydrogen bond N15-H···N13 1.98 Å	0.00
2	C1-C2-O3-C4 180°; C2-O3-C4-N5 0°; N6-C7-O8-C9 18°; C7-O8-C9-Cl10 121°; O8-C9-C11-C12 65°; hydrogen bond N13-H···N6 2.21 Å; hydrogen bond N15-H···N13 2.05 Å	4.43
3	C1-C2-O3-C4 79°; C2-O3-C4-N5 3°; N6-C7-O8-C9 -7°; C7-O8-C9-Cl10 86°; O8-C9-C11-C12 55°; hydrogen bond N13-H···O16 2.25 Å	6.49
4	C1-C2-O3-C4 -179°; C2-O3-C4-N5 0°; N6-C7-O8-C9 13°; C7-O8-C9-Cl10 77°; O8-C9-C11-C12 52°; hydrogen bond N15-H···N13 2.19 Å	11.41

### CCOc1nnc(O[C@@H](Cl)[C@H](CN)C(N)=O)n1C#N

conformer	shape	ΔE (kJ/mol)
1	C1-C2-O3-C4 179°; C2-O3-C4-N5 -1°; N6-C7-O8-C9 9°; C7-O8-C9-Cl10 77°; O8-C9-C11-C12 -66°; hydrogen bond N15-H···N13 2.03 Å	0.00
2	C1-C2-O3-C4 -79°; C2-O3-C4-N5 -2°; N6-C7-O8-C9 15°; C7-O8-C9-Cl10 75°; O8-C9-C11-C12 -64°; hydrogen bond N15-H···N13 2.03 Å	0.90
3	C1-C2-O3-C4 -179°; C2-O3-C4-N5 0°; N6-C7-O8-C9 8°; C7-O8-C9-Cl10 83°; O8-C9-C11-C12 -175°; hydrogen bond N15-H···N13 2.12 Å	3.19
4	C1-C2-O3-C4 -178°; C2-O3-C4-N5 0°; N6-C7-O8-C9 9°; C7-O8-C9-Cl10 157°; O8-C9-C11-C12 -63°; hydrogen bond N15-H···N13 2.05 Å	6.61
5	C1-C2-O3-C4 179°; C2-O3-C4-N5 0°; N6-C7-O8-C9 -118°; C7-O8-C9-Cl10 55°; O8-C9-C11-C12 -68°; hydrogen bond N15-H···N13 2.04 Å	14.73

### CCOc1nnc(Oc2cccnc2)c(COCS(C)(=O)=O)n1

conformer	shape	ΔE (kJ/mol)
1	C1-C2-O3-C4 -176°; C2-O3-C4-N5 177°; N6-C7-O8-C9 26°; C7-O8-C9-C10 58°; C7-C15-C16-O17 143°	0.00
2	C1-C2-O3-C4 -179°; C2-O3-C4-N5 -1°; N6-C7-O8-C9 -89°; C7-O8-C9-C10 14°; C7-C15-C16-O17 178°	2.76
3	C1-C2-O3-C4 -83°; C2-O3-C4-N5 -177°; N6-C7-O8-C9 47°; C7-O8-C9-C10 -153°; C7-C15-C16-O17 76°	3.31
4	C1-C2-O3-C4 -179°; C2-O3-C4-N5 0°; N6-C7-O8-C9 14°; C7-O8-C9-C10 114°; C7-C15-C16-O17 69°	5.31
5	C1-C2-O3-C4 178°; C2-O3-C4-N5 0°; N6-C7-O8-C9 3°; C7-O8-C9-C10 64°; C7-C15-C16-O17 171°	11.55

### CCOc1nnc(Sc2ncns2)c(NO)n1

conformer	shape	ΔE (kJ/mol)
1	C1-C2-O3-C4 -180°; C2-O3-C4-N5 0°; N6-C7-S8-C9 119°; C7-S8-C9-N10 56°; C7-C14-N15-O16 173°; hydrogen bond N15-H···N10 1.97 Å; hydrogen bond O16-H···N17 1.95 Å	0.00
2	C1-C2-O3-C4 -178°; C2-O3-C4-N5 0°; N6-C7-S8-C9 120°; C7-S8-C9-N10 49°; C7-C14-N15-O16 173°; hydrogen bond N15-H···N10 1.96 Å; hydrogen bond O16-H···N17 1.94 Å	0.07
3	C1-C2-O3-C4 81°; C2-O3-C4-N5 1°; N6-C7-S8-C9 119°; C7-S8-C9-N10 58°; C7-C14-N15-O16 173°; hydrogen bond N15-H···N10 1.97 Å; hydrogen bond O16-H···N17 1.94 Å	1.39
4	C1-C2-O3-C4 -81°; C2-O3-C4-N5 0°; N6-C7-S8-C9 120°; C7-S8-C9-N10 58°; C7-C14-N15-O16 173°; hydrogen bond N15-H···N10 1.96 Å; hydrogen bond O16-H···N17 1.94 Å	1.52

### CCOc1nnc([N+](=O)[O-])[nH]1

conformer	shape	ΔE (kJ/mol)
1	C1-C2-O3-C4 180°; C2-O3-C4-N5 0°; N6-C7-N8-O9 -180°	0.00
2	C1-C2-O3-C4 80°; C2-O3-C4-N5 2°; N6-C7-N8-O9 1°	0.59
3	C1-C2-O3-C4 180°; C2-O3-C4-N5 180°; N6-C7-N8-O9 180°	23.17
4	C1-C2-O3-C4 74°; C2-O3-C4-N5 -168°; N6-C7-N8-O9 0°	26.98

### CCOc1nnc2[nH]nc(Cl)c2c1S(=O)(=O)Nc1cnsc1

conformer	shape	ΔE (kJ/mol)
1	C1-C2-O3-C4 -179°; C2-O3-C4-N5 -2°; C12-C13-S14-O15 115°; C13-S14-N17-C18 57°; S14-N17-C18-C19 -125°	0.00
2	C1-C2-O3-C4 -180°; C2-O3-C4-N5 -1°; C12-C13-S14-O15 -22°; C13-S14-N17-C18 58°; S14-N17-C18-C19 -128°	0.04
3	C1-C2-O3-C4 -75°; C2-O3-C4-N5 -12°; C12-C13-S14-O15 121°; C13-S14-N17-C18 57°; S14-N17-C18-C19 -124°	2.60
4	C1-C2-O3-C4 75°; C2-O3-C4-N5 7°; C12-C13-S14-O15 86°; C13-S14-N17-C18 62°; S14-N17-C18-C19 -163°	4.70